## Computed heats of reaction (gas phase, 298.15 K, ±0.8 kcal/mol)

reaction,type,heat of reaction (kcal/mol),ΔG (kcal/mol)
COCS(=O)(=O)NCc1ccccc1 + chlorine (ClCl) ⇌ COC(Cl)S(=O)(=O)NCc1ccccc1 + hydrogen chloride (Cl),chlorination of a saturated carbon,-27.1,-26.5
COCS(=O)(=O)NCc1ccccc1 + chlorine (ClCl) ⇌ COCS(=O)(=O)NCc1ccccc1Cl + hydrogen chloride (Cl),chlorination of the aromatic ring,-30.8,-29.8
COCS(=O)(=O)NCc1ccccc1 + methane (C) ⇌ CNS(=O)(=O)COC + toluene (Cc1ccccc1),exchange of groups with methane,4.4,0.6
COCS(=O)(=O)NCc1ccccc1 + chlorine (ClCl) ⇌ COCS(=O)(=O)NC(Cl)c1ccccc1 + hydrogen chloride (Cl),chlorination of a saturated carbon,-27.9,-27.2
COCS(=O)(=O)NCc1ccccc1 + nitric acid (O[N+](=O)[O-]) ⇌ COCS(=O)(=O)NCc1ccccc1[N+](=O)[O-] + water (O),nitration of the aromatic ring with nitric acid,-27.8,-26.0
COCS(=O)(=O)NCc1ccccc1 + nitric acid (O[N+](=O)[O-]) ⇌ COCS(=O)(=O)NCc1cccc([N+](=O)[O-])c1 + water (O),nitration of the aromatic ring with nitric acid,-29.6,-28.3
COCS(=O)(=O)NCc1ccccc1 + chlorine (ClCl) ⇌ COCS(=O)(=O)NCc1cccc(Cl)c1 + hydrogen chloride (Cl),chlorination of the aromatic ring,-28.6,-28.0